Elephant cut from germanium, Ge103H86, heated, 1.5 ps at each temperature, computed

temperature (K)  bonds left from before heating  pieces  outcome
300              100%                            1       holds its shape
700              100%                            1       holds its shape
1100             99%                             2       loses a piece
1600             98%                             1       holds its shape
2200             81%                             5       breaks up

Pieces at the end of 1100 K: Ge103H85 and H

* * *

Snowman cut from lithium fluoride, Li16F16, heated, 1.5 ps at each temperature

| temperature (K) | bonds left from before heating | pieces | outcome |
| --- | --- | --- | --- |
| 300 | 94% | 1 | bends but holds |
| 700 | 94% | 1 | bends but holds |
| 1100 | 69% | 1 | loses its order |
| 1600 | 54% | 1 | loses its order |
| 2200 | 21% | 1 | loses its order |

Relaxed (Å):
F -1.57 -1.70 -1.69
Li -1.64 -2.13 0.02
Li -2.11 -0.08 -1.17
F -2.05 -0.49 0.65
F 0.73 -3.05 -3.55
Li 0.07 -2.11 -2.27
F -0.28 -2.43 1.07
Li -0.85 -0.98 2.15
F 0.05 -1.24 3.74
Li 0.09 -1.62 5.56
F 1.05 -2.90 6.22
Li 2.00 -2.32 -4.38
F -1.64 1.60 -1.05
Li -1.37 1.28 0.81
F -0.91 0.94 2.58
Li -0.26 0.57 4.26
F 0.24 0.15 5.97
Li 2.57 -2.47 5.70
Li 0.03 2.23 -1.25
F 0.44 1.92 0.51
F 1.31 -1.11 -1.20
Li 1.22 -1.78 0.47
Li 1.80 -0.66 3.29
F 2.67 -0.81 -4.05
Li 2.06 -0.03 -2.66
F 1.67 -0.32 1.45
Li 0.85 1.38 2.15
F 1.51 1.16 3.81
Li 1.91 0.49 5.43
F 2.80 -0.99 4.83
F 1.51 1.46 -1.86
Li 1.50 0.58 -0.26